**Acidities (calculated, isolated molecules, 298.15 K, from a machine-learned potential, ±0.5 kcal/mol)**

CC(=O)NCC(C)C#N

ion formed: atom; deprotonation enthalpy (kcal/mol)
- CC(=O)[N-]CC(C)C#N: N; 349.5
- CC(=O)NC[C-](C)C#N: C; 367.0
- [CH2-]C(=O)NCC(C)C#N: C; 368.2

CC(=O)NCC(C)C=O

- CC(=O)NC[C-](C)C=O: C; 350.1
- CC(=O)[N-]CC(C)C=O: N; 354.1
- [CH2-]C(=O)NCC(C)C=O: C; 371.7

CC(=O)NCC(C)CN

- CC(=O)[N-]CC(C)CN: N; 355.5
- [CH2-]C(=O)NCC(C)CN: C; 372.4

CC(=O)NCC(C)Cl

- CC(=O)[N-]CC(C)Cl: N; 353.6
- [CH2-]C(=O)NCC(C)Cl: C; 371.9